Bond strengths, computed (gas phase, 298.15 K, ±2 kJ/mol):

**N#Cc1ccc2c(N)c[nH]c2c1**

bond: radicals formed; bond dissociation enthalpy (kJ/mol)
C-C: [C]#N + Nc1c[nH]c2c[c]ccc12; 567
C-N: N#Cc1ccc2[c]c[nH]c2c1 + amino radical, [NH2]; 448
C-H: N#Cc1[c]cc2c(N)c[nH]c2c1 + hydrogen atom, [H]; 481
C-H: N#Cc1c[c]c2c(N)c[nH]c2c1 + hydrogen atom, [H]; 475
N-H: N#Cc1ccc2c([NH])c[nH]c2c1 + hydrogen atom, [H]; 354
C-H: N#Cc1ccc2c(N)[c][nH]c2c1 + hydrogen atom, [H]; 467
N-H: N#Cc1ccc2c(c1)[N]C=C2N + hydrogen atom, [H]; 339
C-H: N#Cc1[c]c2[nH]cc(N)c2cc1 + hydrogen atom, [H]; 482

**N#Cc1ccc2c(S)c[nH]c2c1**

C-C: [C]#N + Sc1c[nH]c2c[c]ccc12; 564
C-S: N#Cc1ccc2[c]c[nH]c2c1 + sulfanyl radical, [SH]; 399
C-H: N#Cc1[c]cc2c(S)c[nH]c2c1 + hydrogen atom, [H]; 481
C-H: N#Cc1c[c]c2c(S)c[nH]c2c1 + hydrogen atom, [H]; 480
S-H: N#Cc1ccc2c([S])c[nH]c2c1 + hydrogen atom, [H]; 317
C-H: N#Cc1ccc2c(S)[c][nH]c2c1 + hydrogen atom, [H]; 504
N-H: N#Cc1ccc2c(c1)[N]C=C2S + hydrogen atom, [H]; 368
C-H: N#Cc1[c]c2[nH]cc(S)c2cc1 + hydrogen atom, [H]; 482

**N#Cc1ccc2c([N+](=O)[O-])c[nH]c2c1**

C-C: [C]#N + O=[N+]([O-])c1c[nH]c2c[c]ccc12; 559
C-H: N#Cc1[c]cc2c([N+](=O)[O-])c[nH]c2c1 + hydrogen atom, [H]; 482
C-H: N#Cc1c[c]c2c([N+](=O)[O-])c[nH]c2c1 + hydrogen atom, [H]; 484
C-H: N#Cc1ccc2c([N+](=O)[O-])[c][nH]c2c1 + hydrogen atom, [H]; 512
N-H: N#Cc1ccc2c(c1)[N]C=C2[N+](=O)[O-] + hydrogen atom, [H]; 406
C-H: N#Cc1[c]c2[nH]cc([N+](=O)[O-])c2cc1 + hydrogen atom, [H]; 485
C-N: N#Cc1ccc2[c]c[nH]c2c1 + O=[N+][O-]; 334

**N#Cc1ccc2cc[nH]c2c1**

C-C: [C]#N + [c]1ccc2cc[nH]c2c1; 566
C-H: N#Cc1[c]cc2cc[nH]c2c1 + hydrogen atom, [H]; 480
C-H: N#Cc1c[c]c2cc[nH]c2c1 + hydrogen atom, [H]; 476
C-H: N#Cc1ccc2[c]c[nH]c2c1 + hydrogen atom, [H]; 503
C-H: N#Cc1ccc2c[c][nH]c2c1 + hydrogen atom, [H]; 500
N-H: N#Cc1ccc2c(c1)[N]C=C2 + hydrogen atom, [H]; 394
C-H: N#Cc1[c]c2[nH]ccc2cc1 + hydrogen atom, [H]; 482

**NC(=O)c1c[nH]c2cc(-c3ccccc3)ccc12**

C-N: amino radical, [NH2] + O=[C]c1c[nH]c2cc(-c3ccccc3)ccc12; 403
C-C: N[C]=O + [c]1c[nH]c2cc(-c3ccccc3)ccc12; 458
C-C: NC(=O)c1c[nH]c2c[c]ccc12 + phenyl radical, [c]1ccccc1; 496
N-H: [NH]C(=O)c1c[nH]c2cc(-c3ccccc3)ccc12 + hydrogen atom, [H]; 455
C-H: NC(=O)c1[c][nH]c2cc(-c3ccccc3)ccc12 + hydrogen atom, [H]; 496
N-H: NC(=O)C1=C[N]c2cc(-c3ccccc3)ccc21 + hydrogen atom, [H]; 385
C-H: NC(=O)c1c[nH]c2[c]c(-c3ccccc3)ccc12 + hydrogen atom, [H]; 475
C-H: NC(=O)c1c[nH]c2cc(-c3[c]cccc3)ccc12 + hydrogen atom, [H]; 470
C-H: NC(=O)c1c[nH]c2cc(-c3c[c]ccc3)ccc12 + hydrogen atom, [H]; 471
C-H: NC(=O)c1c[nH]c2cc(-c3cc[c]cc3)ccc12 + hydrogen atom, [H]; 473
C-H: NC(=O)c1c[nH]c2cc(-c3ccccc3)[c]cc12 + hydrogen atom, [H]; 472
C-H: NC(=O)c1c[nH]c2cc(-c3ccccc3)c[c]c12 + hydrogen atom, [H]; 465

**NC(=O)c1c[nH]c2cc(C(=O)O)ccc12**

C-N: amino radical, [NH2] + O=[C]c1c[nH]c2cc(C(=O)O)ccc12; 405
C-C: N[C]=O + O=C(O)c1ccc2[c]c[nH]c2c1; 457
C-C: NC(=O)c1c[nH]c2c[c]ccc12 + O=[C]O; 453
C-O: NC(=O)c1c[nH]c2cc([C]=O)ccc12 + hydroxyl radical, [OH]; 458
N-H: [NH]C(=O)c1c[nH]c2cc(C(=O)O)ccc12 + hydrogen atom, [H]; 455
C-H: NC(=O)c1[c][nH]c2cc(C(=O)O)ccc12 + hydrogen atom, [H]; 496
N-H: NC(=O)C1=C[N]c2cc(C(=O)O)ccc21 + hydrogen atom, [H]; 396
C-H: NC(=O)c1c[nH]c2[c]c(C(=O)O)ccc12 + hydrogen atom, [H]; 480
O-H: NC(=O)c1c[nH]c2cc(C([O])=O)ccc12 + hydrogen atom, [H]; 458
C-H: NC(=O)c1c[nH]c2cc(C(=O)O)[c]cc12 + hydrogen atom, [H]; 478
C-H: NC(=O)c1c[nH]c2cc(C(=O)O)c[c]c12 + hydrogen atom, [H]; 467

**NC(=O)c1c[nH]c2cc(C3CC3)ccc12**

C-N: amino radical, [NH2] + O=[C]c1c[nH]c2cc(C3CC3)ccc12; 401
C-C: N[C]=O + [c]1c[nH]c2cc(C3CC3)ccc12; 457
C-C: NC(=O)c1c[nH]c2c[c]ccc12 + [CH]1CC1; 471
N-H: [NH]C(=O)c1c[nH]c2cc(C3CC3)ccc12 + hydrogen atom, [H]; 456
C-H: NC(=O)c1[c][nH]c2cc(C3CC3)ccc12 + hydrogen atom, [H]; 495
N-H: NC(=O)C1=C[N]c2cc(C3CC3)ccc21 + hydrogen atom, [H]; 381
C-H: NC(=O)c1c[nH]c2[c]c(C3CC3)ccc12 + hydrogen atom, [H]; 473
C-H: NC(=O)c1c[nH]c2cc([C]3CC3)ccc12 + hydrogen atom, [H]; 404
C-H: NC(=O)c1c[nH]c2cc(C3[CH]C3)ccc12 + hydrogen atom, [H]; 451
C-H: NC(=O)c1c[nH]c2cc(C3CC3)[c]cc12 + hydrogen atom, [H]; 469
C-H: NC(=O)c1c[nH]c2cc(C3CC3)c[c]c12 + hydrogen atom, [H]; 463

**NC(=O)c1c[nH]c2cc(Cl)ccc12**

C-N: amino radical, [NH2] + O=[C]c1c[nH]c2cc(Cl)ccc12; 404
C-C: N[C]=O + Clc1ccc2[c]c[nH]c2c1; 457
C-Cl: NC(=O)c1c[nH]c2c[c]ccc12 + chlorine atom, [Cl]; 406
N-H: [NH]C(=O)c1c[nH]c2cc(Cl)ccc12 + hydrogen atom, [H]; 454
C-H: NC(=O)c1[c][nH]c2cc(Cl)ccc12 + hydrogen atom, [H]; 496
N-H: NC(=O)C1=C[N]c2cc(Cl)ccc21 + hydrogen atom, [H]; 388
C-H: NC(=O)c1c[nH]c2[c]c(Cl)ccc12 + hydrogen atom, [H]; 483
C-H: NC(=O)c1c[nH]c2cc(Cl)[c]cc12 + hydrogen atom, [H]; 480
C-H: NC(=O)c1c[nH]c2cc(Cl)c[c]c12 + hydrogen atom, [H]; 467